# Molecules in contact (computed, gas phase, best geometry found, against the relaxed molecules far apart, ±0.1 kcal/mol)

| pair | binding energy (kcal/mol) | closest contact |
| --- | --- | --- |
| COC[SiH3] with COC=O (methyl formate) | 4.6 | H···O 2.56 Å |

20
COC[SiH3] and COC=O, binding energy 4.6 kcal/mol
C -0.5768 -2.0860 -0.6488
O -0.4853 -0.8427 0.0169
C -1.7037 -0.4774 0.6409
Si -1.4547 1.1793 1.4984
H -1.3358 -2.0488 -1.4356
H -0.8372 -2.8834 0.0535
H 0.3975 -2.2853 -1.0850
H -2.0073 -1.2401 1.3707
H -2.5123 -0.4105 -0.0991
H -0.3870 1.0695 2.5080
H -1.1052 2.2177 0.5120
H -2.7222 1.5478 2.1628
C 1.4921 1.5168 -1.3132
O 1.8083 1.1525 0.0361
C 2.2710 -0.0898 0.1732
O 2.4954 -0.8562 -0.7237
H 2.3720 1.4273 -1.9450
H 0.7045 0.8684 -1.6884
H 1.1542 2.5456 -1.2660
H 2.4324 -0.3047 1.2322